Reaction enthalpies from bond strengths (computed, isolated molecules, 298.15 K, bond dissociation enthalpies in kJ/mol, ±2 kJ/mol):

C#Cc1cnc(CC)nc1 + hydrogen bromide, Br → C#Cc1cnc(Br)nc1 + ethane, CC; broken C-C in C#Cc1cnc(CC)nc1 428, Br-H in hydrogen bromide, Br 365; formed C-Br in C#Cc1cnc(Br)nc1 326, C-H in ethane, CC 423; ΔH 793 - 749 = 44 kJ/mol